A distorted molecule: calculated forces (meV/Å, ±9) and positions (Å); atoms in the order of the SMILES, hydrogens last

C=C/C(CCC(C)=O)=N\C:

Energy above the relaxed shape: 8890 meV

atom Fx Fy Fz x y z
C1 -18313 4992 -14126 -2.185 -1.938 1.716
C2 -7985 -1548 -848 -1.953 -1.057 0.650
C3 3070 -7118 4452 -0.979 -0.064 0.444
C4 -832 7873 3966 0.287 -0.566 1.168
C5 -3616 647 8908 1.562 0.401 0.779
C6 2928 -7205 -10675 2.167 0.062 -0.341
C7 -5987 -1035 -663 2.841 1.144 -1.290
O8 532 6184 2280 2.110 -1.233 -0.803
N9 1631 5139 -6647 -0.857 0.743 -0.409
C10 -1014 4390 -217 -1.785 0.879 -1.504
H11 15705 -5096 11845 -1.513 -2.128 2.151
H12 3975 1590 297 -3.327 -2.512 1.712
H13 3151 -559 2647 -3.009 -0.898 -0.173
H14 1627 -1173 -2879 -0.073 -0.251 2.372
H15 704 -2909 -476 0.431 -1.563 1.111
H16 -116 -1224 -91 1.344 1.501 0.869
H17 -559 558 -1451 2.242 0.153 1.690
H18 3613 -2144 1519 1.706 1.893 -1.745
H19 214 176 303 3.295 0.688 -2.162
H20 1696 1985 731 3.383 1.680 -0.602
H21 -258 -341 -1204 -2.636 1.335 -0.943
H22 100 -547 -76 -2.086 -0.010 -2.020
H23 -267 -2635 2406 -1.495 1.770 -2.342

Bond to hydrogen, length, relaxed length, force on H away from its neighbour:
C1–H11 0.823 1.080 20267
C1–H12 1.278 1.080 -4267
C2–H13 1.348 1.081 -4150
C4–H14 1.296 1.092 -3413
C4–H15 1.009 1.092 3002
C5–H16 1.125 1.089 -1182
C5–H17 1.164 1.094 -1582
C7–H18 1.434 1.090 -4462
C7–H19 1.084 1.085 -228
C7–H20 1.027 1.091 2421
C10–H21 1.117 1.092 -548
C10–H22 1.071 1.092 463
C10–H23 1.257 1.086 -3533